**Proton affinities of C#CC=NO (computed, gas phase, 298.15 K, ±1.7 kJ/mol)**

ion formed: atom, proton affinity (kJ/mol)
- C#CC=[NH+]O: N, 825.9
- C#CC=N[OH2+]: O, 726.4